Proton affinities (calculated, isolated molecules, 298.15 K, ±0.5 kcal/mol)

**NCCCOP(=O)(O)O**

ion formed: atom; proton affinity (kcal/mol)
- [NH3+]CCCOP(=O)(O)O: N; 228.4

**O=C(CC1CC1)C[N+](=O)[O-]**

- O=[N+]([O-])CC(=[OH+])CC1CC1: O; 193.7

**CC(C)CCO**

- CC(C)CC[OH2+]: O; 190.8